Geometry, computed (isolated molecules, Å, at the energy minimum):

27
C13H10N2O2
H 2.670 0.992 -2.951
C -0.309 0.736 1.969
C 0.614 -2.540 -1.638
H 0.564 0.763 2.608
C 1.233 0.645 0.004
O 0.886 2.420 -1.656
H -1.181 0.675 -1.303
C -2.553 0.683 0.332
C -0.151 0.705 0.585
N 2.303 0.660 -2.073
H 2.451 -1.102 0.534
H 1.916 1.154 0.689
N -5.068 0.693 2.774
H -1.692 0.756 3.616
C 1.397 1.384 -1.321
C -2.699 0.704 1.721
C -1.572 0.732 2.543
C 0.754 -1.815 -0.531
H 0.065 -1.962 0.293
C -1.285 0.684 -0.228
O 3.504 -1.295 -1.977
C -4.010 0.700 2.303
H -3.430 0.669 -0.297
H 1.287 -2.449 -2.479
C 1.812 -0.770 -0.285
C 2.673 -0.554 -1.520
H -0.180 -3.268 -1.713
SMILES: C=C[C@H]1C(=O)NC(=O)[C@H]1c1ccc(C#N)cc1

27
C13H10N2O2
C -2.132 -0.680 1.127
C 1.490 2.435 -0.128
O -2.929 0.156 1.467
N -2.426 -2.009 0.880
C -0.630 -0.514 0.930
H -3.342 -2.399 1.033
C 2.194 -2.391 -0.172
H 3.136 -2.779 0.184
H -0.202 -0.535 1.937
N 1.508 5.147 -2.346
C 1.137 4.203 -1.786
H -1.992 0.964 -0.938
H 2.457 2.858 0.098
H 1.184 -2.711 1.636
C -1.360 -2.762 0.413
H 2.151 -2.042 -1.195
C -1.011 1.362 -0.719
O -1.386 -3.945 0.206
C 0.681 3.031 -1.095
C 1.122 -2.350 0.615
C -0.197 -1.800 0.187
H -1.198 2.967 -2.132
H 1.666 0.840 1.287
H -0.177 -1.598 -0.888
C 1.039 1.304 0.538
C -0.210 0.755 0.249
C -0.573 2.494 -1.389
SMILES: C=C[C@H]1C(=O)NC(=O)[C@@H]1c1ccc(C#N)cc1

19
C6H9F3O
H 1.240 -1.014 2.312
F -1.240 -1.927 1.813
O 1.580 1.050 -1.009
F -0.537 -2.008 -0.222
H -0.610 0.585 2.143
C -0.131 -1.975 1.061
C -0.562 0.933 0.032
F 0.460 -3.149 1.306
H -1.387 0.264 -0.214
H -0.680 0.060 -2.725
H -1.009 1.927 0.137
C -0.268 1.047 -2.511
H 0.893 1.279 1.560
H 1.590 -0.866 0.593
C 0.121 0.545 1.336
C 0.377 1.013 -1.152
C 0.796 -0.825 1.335
H 0.467 1.306 -3.267
H -1.097 1.754 -2.527
SMILES: CC(=O)CCCC(F)(F)F

20
C7H7F3N2O
F -0.986 -2.361 2.118
C 0.012 -2.103 -1.134
C 0.119 -2.374 1.378
F 0.391 -3.648 1.076
N -0.266 -0.246 0.343
H 0.557 3.060 2.216
F 1.119 -1.914 2.127
H 1.099 1.586 1.391
H 0.012 2.528 -1.222
C 0.644 2.567 1.253
N -0.364 0.083 -2.010
C -0.693 1.986 -0.580
H 1.272 3.173 0.594
H -1.694 2.170 -0.970
C -0.156 -1.216 -2.193
C -0.051 -1.543 0.126
O -0.666 2.459 0.730
H 0.185 -3.155 -1.287
C -0.414 0.509 -0.740
H -0.120 -1.561 -3.218
SMILES: COCc1nccc(C(F)(F)F)n1

16
C6H7ClO2
H 1.423 1.006 0.949
H -1.594 -0.316 2.763
Cl 1.179 -1.673 -2.407
C 0.772 0.759 -1.101
H 1.768 1.017 -1.460
C -0.536 0.207 0.984
H 1.341 -0.662 0.437
H 0.151 1.651 -1.171
O -1.519 0.649 0.431
C 0.837 0.304 0.349
O -2.123 -0.293 -2.857
H -0.418 -1.527 2.206
C -1.037 -0.298 -2.447
C -0.609 -0.460 2.330
H 0.160 -0.069 2.996
C 0.204 -0.293 -2.002
SMILES: CC(=O)CCC(Cl)=C=O

27
C11H13N3
C -0.847 0.873 -1.439
C -0.177 0.194 -0.440
H -2.452 -2.167 0.457
C 2.317 -1.644 2.926
C -2.007 -1.332 -0.064
C -2.937 1.067 -2.815
H -3.927 0.644 -2.949
C -2.134 0.431 -1.765
H 3.330 -1.911 3.218
C -2.689 -0.659 -1.070
N 1.076 0.375 0.126
C -0.725 -0.899 0.254
H -3.254 2.477 -4.343
H 1.777 1.020 -0.179
H -3.687 -0.980 -1.337
H 3.509 0.847 1.007
H -0.396 1.712 -1.951
C 3.213 0.424 1.965
H -1.604 2.558 -3.528
N 2.389 -0.753 1.780
N 0.166 -1.373 1.206
C -2.575 2.087 -3.600
C 1.221 -0.606 1.081
H 4.124 0.127 2.479
H 1.768 -2.535 2.647
H 2.714 1.199 2.558
H 1.808 -1.177 3.775
SMILES: C=Cc1ccc2nc(N(C)C)[nH]c2c1